# Conformers, computed (gas phase, atoms numbered as in the SMILES, hydrogens last, machine-learned potential, ±0.1 kcal/mol)

## O=C(Cc1ccccc1)c1onc2ccccc12

conformer	shape	ΔE (kcal/mol)
1	O1-C2-C3-C4 -97°; C2-C3-C4-C5 -105°; O1-C2-C10-O11 -176°	0.00
2	O1-C2-C3-C4 -97°; C2-C3-C4-C5 -110°; O1-C2-C10-O11 -176°	0.01
3	O1-C2-C3-C4 0°; C2-C3-C4-C5 89°; O1-C2-C10-O11 -180°	1.25

## CC(=O)O[C@H]1C(=O)N[C@@H]1c1ccc(F)cc1

conformer	shape	ΔE (kcal/mol)
1	C1-C2-O4-C5 -178°; C2-O4-C5-C6 -171°; N8-C9-C10-C11 159°	0.00
2	C1-C2-O4-C5 175°; C2-O4-C5-C6 -44°; N8-C9-C10-C11 -28°	0.48

## COC(=O)c1ccc(NC(C)=O)cn1

conformer	shape	ΔE (kcal/mol)
1	C1-O2-C3-O4 0°; O2-C3-C5-C6 180°; C7-C8-N9-C10 2°; C8-N9-C10-C11 178°	0.00
2	C1-O2-C3-O4 0°; O2-C3-C5-C6 1°; C7-C8-N9-C10 2°; C8-N9-C10-C11 178°	1.08
3	C1-O2-C3-O4 0°; O2-C3-C5-C6 0°; C7-C8-N9-C10 -179°; C8-N9-C10-C11 178°	2.72
4	C1-O2-C3-O4 -1°; O2-C3-C5-C6 176°; C7-C8-N9-C10 -137°; C8-N9-C10-C11 -2°	3.57
5	C1-O2-C3-O4 0°; O2-C3-C5-C6 180°; C7-C8-N9-C10 -1°; C8-N9-C10-C11 1°	4.08